Isomers, calculated (isolated molecules, 298.15 K, from a machine-learned potential, ±0.013 eV)

C12H19ClF3N5OS:

isomer                                                     ΔH relative to the lowest isomer listed (eV)
CC(C)(C)[C@@]1(OC(F)(F)F)CN[C@H](CCc2nnn[nH]2)S[C@H]1Cl    0.000
CC(C)(C)[C@@]1(OC(F)(F)F)CN[C@H](CCc2nnn[nH]2)S[C@@H]1Cl   0.178
CC(C)(C)[C@@]1(OC(F)(F)F)CN[C@@H](CCc2nnn[nH]2)S[C@H]1Cl   0.199
CC(C)(C)[C@@]1(OC(F)(F)F)CN[C@@H](CCc2nnn[nH]2)S[C@@H]1Cl  0.257

C8H8O3:

isomer               ΔH relative to the lowest isomer listed (eV)
CC(=O)O/C=C\c1ccco1  0.000
CC(=O)O/C=C/c1ccco1  0.014

C21H28NPS:

isomer                                                    ΔH relative to the lowest isomer listed (eV)
CP(C)[C@@H]1C[C@@H](CCc2nccc3ccccc23)[C@H]2SCC[C@H]2C1    0.000
CP(C)[C@@H]1C[C@@H]2CCS[C@@H]2[C@@H](CCc2nccc3ccccc23)C1  0.105
CP(C)[C@@H]1C[C@@H]2CCS[C@H]2[C@@H](CCc2nccc3ccccc23)C1   0.145
CP(C)[C@@H]1C[C@H]2CCS[C@@H]2[C@H](CCc2nccc3ccccc23)C1    0.330

C11H13F3O3:

isomer                                   ΔH relative to the lowest isomer listed (eV)
COC[C@@H](O)[C@@H](O)c1ccc(C(F)(F)F)cc1  0.000
COC[C@@H](O)[C@H](O)c1ccc(C(F)(F)F)cc1   0.003